Geometry (computed, gas phase, Å, at the energy minimum)

21
C9H10N2
C 0.0091 1.3015 -1.9662
C 0.4689 0.2899 0.0403
H 0.3913 1.9018 -2.7821
C 1.0929 -0.9629 2.0211
H -1.9709 1.1205 -2.7904
H -1.1700 -0.8370 0.9327
C -1.7341 0.0807 -0.9078
C -1.3043 0.8704 -1.9802
H 3.2079 -0.4145 0.0892
C -4.2046 -0.8413 -0.8259
N 0.8866 1.0250 -0.9991
N 1.3773 0.0675 1.0468
H 1.0031 -1.9569 1.5685
H 1.9023 -0.9855 2.7451
C -3.0741 -0.4206 -0.8612
C 2.7780 0.3281 0.7693
H 0.1730 -0.7438 2.5603
H -5.1989 -1.2121 -0.7941
C -0.8429 -0.2207 0.1117
H 2.8866 1.3045 0.3121
H 3.3229 0.3055 1.7098

Structure: C#Cc1ccnc(N(C)C)c1

26
C7H15NO2Si
H -0.8057 2.0394 2.1320
H -2.9663 -1.6874 -0.0383
N 0.9876 1.1975 1.4660
H 1.2863 -0.4299 -2.0798
C -1.4667 -0.2097 -0.1970
H -0.6393 0.3194 2.5254
C 0.5241 1.0920 0.1213
H 2.7671 0.1506 1.1183
C 1.8837 0.4510 -1.8973
H 2.3712 0.4381 2.8166
H 0.3131 1.5244 3.4059
C 1.9575 0.1810 1.8433
H 2.2467 2.1340 -0.6944
O -0.1209 -0.1951 -0.1321
H -2.5681 -3.3235 -2.4976
H -0.7466 -1.8113 -2.9273
H 2.6952 0.6633 -2.5776
Si -2.0800 -1.9446 -2.3114
C -0.0973 1.2698 2.4304
O -2.1680 0.7653 -0.0901
H -0.2345 1.8577 -0.0332
H 1.5107 -0.8184 1.9085
H -1.3050 -2.3289 -0.0129
C 1.6368 1.2562 -0.8683
C -1.9691 -1.5934 -0.4644
H -3.0124 -0.9975 -2.9459

Structure: C=C[C@@H](OC(=O)C[SiH3])N(C)C

21
C8H11NO
N -1.0120 0.3944 0.9295
C 3.8388 -1.1895 0.0626
O 4.1036 -0.0290 -1.9995
C -0.2064 0.6210 -0.0303
H 1.7513 0.8956 -1.8588
C 3.3783 -0.2955 -1.0599
H 4.8489 -1.5242 -0.1487
H -3.3445 -0.7574 1.6842
H -2.4469 1.6403 1.7186
H -4.3765 0.5103 -0.9121
C 2.0108 0.2685 -1.0141
C 1.1305 0.0444 -0.0270
H -5.0835 -0.9445 -0.0194
H -0.4795 1.2475 -0.8866
H -2.4410 1.6281 -0.0551
C -4.3306 -0.1722 -0.0734
H 3.8214 -0.6511 1.0099
C -3.3856 -0.0599 0.8566
C -2.3301 1.0028 0.8387
H 1.3742 -0.5788 0.8236
H 3.1788 -2.0508 0.1611

Structure: C=CC/N=C/C=C/C(C)=O

21
C8H11NO
H -3.2320 3.6536 1.7140
O 2.3803 -0.0797 -0.8533
H -2.9657 1.0076 -1.3728
H 4.0323 -2.1653 0.7308
H -0.6976 -2.2008 0.6609
C 2.4783 -1.1928 -0.3738
H 3.7499 -2.8402 -0.8643
C 3.8037 -1.9064 -0.3036
C 1.3246 -1.9503 0.1782
H -1.4588 1.8565 -0.9788
C 0.0451 -1.5386 0.2330
C -2.2521 1.2191 -0.5720
N -1.7505 -0.0648 -0.1073
H -1.9127 3.7467 0.4235
C -0.4943 -0.2625 -0.2277
H 4.5858 -1.2745 -0.7107
H 1.5572 -2.9329 0.5698
H 0.1864 0.4714 -0.6538
C -2.9615 1.9247 0.5426
H -3.7306 1.3562 1.0509
C -2.6878 3.1730 0.9145

Structure: C=CC/N=C/C=C\C(C)=O

17
C6H8N2S
N -2.3355 -1.4634 -0.5673
N -0.9476 -1.9820 1.2161
C -1.8734 -2.8915 1.3304
C 0.7306 0.2330 0.4040
H -1.8822 -3.6443 2.1032
C 1.2473 2.1849 -1.1479
H 2.6543 0.9430 -0.0923
C -0.3862 -0.0818 -0.2605
H 1.7436 2.0036 0.9388
H 0.2714 2.6457 -0.9977
H 0.9926 -0.3720 1.2642
H 1.9686 2.9794 -1.3286
C 1.6543 1.3583 0.0604
C -1.2459 -1.1937 0.1286
H 1.1933 1.5702 -2.0458
S -3.0710 -2.7620 0.1223
H -0.7142 0.4728 -1.1280

Structure: CC/C=C/c1ncsn1

31
C15H13ClO2
H 1.3369 1.8773 -6.0035
C 0.5784 2.0653 -5.2528
H -1.5627 0.7054 -1.0976
C 0.3224 0.4428 4.6940
C 0.5599 -1.7704 -0.1810
O -0.9753 1.9513 -3.1649
C 0.1770 0.1100 -2.1816
H 0.6820 3.0658 -4.8414
O 0.7959 1.0846 -4.2333
C -0.5424 -0.9148 -0.1111
C -0.5209 0.8493 2.4685
C 0.0670 1.3122 3.6370
C -0.7215 0.0252 -1.1173
C -0.6161 -1.3682 3.3887
H -2.3855 -0.4057 0.8298
H -0.8795 -2.4142 3.3136
C 1.4552 -1.6920 -1.2390
H -0.4174 1.9558 -5.6739
C -1.4964 -0.9959 1.0553
C -0.8709 -0.4956 2.3353
C -0.0800 1.1437 -3.2183
H -0.7053 1.5322 1.6494
H 2.3022 -2.3620 -1.2790
H 0.7168 -2.4998 0.6038
C -0.0237 -0.8914 4.5526
H -1.8208 -2.0279 1.1946
H 0.3317 2.3557 3.7312
H 0.7809 0.7894 5.6078
H 1.9588 -0.6824 -3.0730
Cl 0.2851 -1.9941 5.8531
C 1.2681 -0.7515 -2.2469

Structure: COC(=O)c1cccc(Cc2cccc(Cl)c2)c1